Reaction energies (computed, gas phase, 298.15 K, from a machine-learned potential, ±3 kJ/mol)

reaction	heat of reaction (kJ/mol)	Gibbs energy of reaction (kJ/mol)	log10 K
N#CCCC(=O)C=CS + hydrogen chloride, Cl = N#CCCC(=O)C(Cl)CS	-31.1	10.9	-1.9
CC(=O)CC1C=CC(C)C=C1 + hydroxylamine, NO = CC(CC1C=CC(C)C=C1)=NO + water, O	-42.7	-33.3	5.8
COC(=O)C1(C)CC(N)(OC)C(CO)CS1 + methane, C = COC1(N)CC(C)(C)SCC1CO + methyl formate, COC=O	36.2	26.3	-4.6
CC(C=O)CCF + methane, C = propanal, CCC=O + CCCF	15.4	6.2	-1.1